## Computed bond dissociation enthalpies of NC1CCC(NO)C1 (isolated molecules, 298.15 K, machine-learned potential, ±0.5 kcal/mol)

{"bond": "C-N", "radicals_formed": "amino radical ([NH2]) + ONC1C[CH]CC1", "bond_dissociation_enthalpy_kcal_per_mol": 84.1}
{"bond": "C-N", "radicals_formed": "NC1C[CH]CC1 + [NH]O", "bond_dissociation_enthalpy_kcal_per_mol": 68.7}
{"bond": "N-O", "radicals_formed": "[NH]C1CCC(N)C1 + hydroxyl radical ([OH])", "bond_dissociation_enthalpy_kcal_per_mol": 63.5}
{"bond": "N-H", "radicals_formed": "[NH]C1CCC(NO)C1 + hydrogen atom ([H])", "bond_dissociation_enthalpy_kcal_per_mol": 100.5}
{"bond": "C-H", "radicals_formed": "N[C]1CCC(NO)C1 + hydrogen atom ([H])", "bond_dissociation_enthalpy_kcal_per_mol": 90.5}
{"bond": "C-H", "radicals_formed": "NC1[CH]CC(NO)C1 + hydrogen atom ([H])", "bond_dissociation_enthalpy_kcal_per_mol": 98.1}
{"bond": "C-H", "radicals_formed": "NC1C[CH]C(NO)C1 + hydrogen atom ([H])", "bond_dissociation_enthalpy_kcal_per_mol": 98.2}
{"bond": "C-H", "radicals_formed": "NC1CC[C](NO)C1 + hydrogen atom ([H])", "bond_dissociation_enthalpy_kcal_per_mol": 93.4}
{"bond": "N-H", "radicals_formed": "NC1CCC([N]O)C1 + hydrogen atom ([H])", "bond_dissociation_enthalpy_kcal_per_mol": 81.0}
{"bond": "O-H", "radicals_formed": "NC1CCC(N[O])C1 + hydrogen atom ([H])", "bond_dissociation_enthalpy_kcal_per_mol": 74.8}
{"bond": "C-H", "radicals_formed": "NC1[CH]C(NO)CC1 + hydrogen atom ([H])", "bond_dissociation_enthalpy_kcal_per_mol": 99.1}